Calculated reaction thermochemistry (gas phase, 298.15 K, ±0.6 kcal/mol):

reaction	reaction enthalpy (kcal/mol)	Gibbs energy of reaction (kcal/mol)
Nc1cccc(N)c1Cl + Cl (hydrogen chloride) ⇌ Nc1cccc(N)c1 + ClCl (chlorine)	31.5	30.7
Nc1cc(N)cc([N+](=O)[O-])c1 + O (water) ⇌ Nc1cccc(N)c1 + O[N+](=O)[O-] (nitric acid)	31.7	30.3
Nc1ccc([N+](=O)[O-])c(N)c1 + O (water) ⇌ Nc1cccc(N)c1 + O[N+](=O)[O-] (nitric acid)	34.7	33.5
Nc1ccc(Cl)c(N)c1 + Cl (hydrogen chloride) ⇌ Nc1cccc(N)c1 + ClCl (chlorine)	30.4	30.2